**Isomers of C9H13NOSi, computed (gas phase, 298.15 K, ±0.9 kJ/mol)**

isomer	relative enthalpy (kJ/mol)
Nc1ccc([C@@H](O)/C=C\[SiH3])cc1	2.5
Nc1ccc([C@@H](O)/C=C/[SiH3])cc1	0.0